**Geometry (computed, isolated molecules, Å, at the energy minimum)**

**CO[C@H]1CCN[C@@H]1C(C)(C)COC(=O)[C@H]1O[C@]2(/C=N/O)CCC[C@@H]12, C17H28N2O5**

52
CO[C@H]1CCN[C@@H]1C(C)(C)COC(=O)[C@H]1O[C@]2(/C=N/O)CCC[C@@H]12 C17H28N2O5
C -2.34 2.31 1.11
O -1.61 3.25 0.36
C -1.47 2.88 -1.00
C -0.91 4.09 -1.73
C 0.58 3.97 -1.47
N 0.80 2.54 -1.68
C -0.37 1.80 -1.19
C -0.74 0.64 -2.14
C -1.80 -0.25 -1.50
C -1.24 1.16 -3.49
C 0.51 -0.16 -2.45
O 1.27 -0.47 -1.26
C 1.33 -1.75 -0.87
O 0.72 -2.66 -1.36
C 2.37 -1.95 0.21
O 2.47 -0.90 1.22
C 1.66 -1.74 2.14
C 0.24 -1.30 1.94
N -0.60 -1.37 2.90
O -1.86 -0.91 2.48
C 1.91 -2.22 3.55
C 1.34 -3.69 3.41
C 1.20 -4.05 1.88
C 2.08 -2.95 1.35
H -2.42 2.70 2.12
H -1.85 1.33 1.15
H -3.35 2.18 0.69
H -2.44 2.56 -1.39
H -1.35 5.01 -1.35
H -1.11 4.01 -2.80
H 1.19 4.56 -2.16
H 0.80 4.29 -0.45
H 1.64 2.21 -1.23
H -0.18 1.36 -0.20
H -2.07 -1.06 -2.18
H -2.71 0.31 -1.28
H -1.46 -0.70 -0.57
H -1.36 0.33 -4.19
H -0.53 1.87 -3.91
H -2.21 1.65 -3.40
H 0.26 -1.09 -2.96
H 1.19 0.43 -3.06
H 3.33 -2.08 -0.30
H -0.06 -0.89 0.98
H -2.39 -1.01 3.27
H 2.98 -2.24 3.75
H 1.40 -1.66 4.33
H 2.01 -4.40 3.90
H 0.38 -3.76 3.91
H 0.17 -3.96 1.54
H 1.54 -5.06 1.67
H 3.09 -3.17 1.72

Rotational constants (GHz): 0.400, 0.157, 0.138

**CO[C@H]1CCN[C@H]1CO, C6H13NO2**

22
CO[C@H]1CCN[C@H]1CO C6H13NO2
C 2.51 -0.68 0.74
O 1.23 -0.77 0.16
C 0.33 0.21 0.66
C 0.56 1.58 0.00
C -0.46 1.63 -1.16
N -1.10 0.31 -1.23
C -1.07 -0.16 0.16
C -1.47 -1.61 0.25
O -2.81 -1.78 -0.19
H 2.99 0.28 0.52
H 2.46 -0.80 1.82
H 3.11 -1.48 0.31
H 0.39 0.24 1.75
H 1.59 1.66 -0.35
H 0.39 2.39 0.71
H -1.23 2.37 -0.96
H -0.01 1.88 -2.12
H -0.49 -0.31 -1.75
H -1.79 0.44 0.72
H -0.78 -2.22 -0.34
H -1.42 -1.96 1.28
H -2.91 -1.23 -0.97

Rotational constants (GHz): 2.268, 1.285, 0.919

**CO[C@H]1CCN[C@H]1CO[C@@H](CO)Nc1nnno1, C9H17N5O4**

35
CO[C@H]1CCN[C@H]1CO[C@@H](CO)Nc1nnno1 C9H17N5O4
C -0.76 0.09 -3.85
O -0.71 -0.07 -2.45
C -1.12 1.08 -1.74
C -2.65 1.18 -1.65
C -2.99 0.47 -0.31
N -1.73 -0.09 0.21
C -0.71 0.85 -0.29
C 0.72 0.37 -0.10
O 1.33 0.90 1.07
C 1.41 0.12 2.25
C 0.11 0.02 3.04
O -0.73 -1.02 2.59
N 1.87 -1.22 2.03
C 3.07 -1.50 1.51
N 3.46 -2.67 1.04
N 4.75 -2.45 0.67
N 5.14 -1.29 0.87
O 4.00 -0.58 1.45
H -1.78 0.29 -4.20
H -0.12 0.91 -4.17
H -0.41 -0.83 -4.30
H -0.66 1.97 -2.17
H -2.98 2.21 -1.64
H -3.11 0.69 -2.50
H -3.73 -0.32 -0.42
H -3.37 1.19 0.41
H -1.56 -0.96 -0.29
H -0.83 1.79 0.26
H 0.76 -0.72 -0.10
H 1.32 0.72 -0.93
H 2.14 0.67 2.84
H -0.39 0.99 3.00
H 0.36 -0.19 4.08
H -1.24 -0.68 1.83
H 1.16 -1.94 1.99

Rotational constants (GHz): 0.670, 0.239, 0.197

**CO[C@H]1CCN[C@@H]1CO[C@H](CO)Nc1nnno1, C9H17N5O4**

35
CO[C@H]1CCN[C@@H]1CO[C@H](CO)Nc1nnno1 C9H17N5O4
C 0.11 2.19 -3.67
O 0.85 1.52 -2.68
C 0.21 0.33 -2.26
C 0.41 -0.86 -3.21
C 1.36 -1.79 -2.46
N 0.95 -1.56 -1.07
C 0.87 -0.11 -0.94
C 0.08 0.30 0.26
O 0.81 -0.07 1.43
C 0.19 0.28 2.63
C 1.19 -0.04 3.73
O 1.41 -1.44 3.79
N -1.02 -0.48 2.88
C -2.24 0.00 2.63
N -2.55 1.20 2.19
N -3.91 1.18 2.12
N -4.41 0.10 2.47
O -3.29 -0.77 2.84
H 0.67 3.09 -3.94
H -0.02 1.58 -4.57
H -0.88 2.48 -3.30
H -0.86 0.53 -2.11
H 0.81 -0.53 -4.17
H -0.54 -1.37 -3.39
H 2.40 -1.48 -2.64
H 1.26 -2.83 -2.73
H 1.60 -1.95 -0.41
H 1.86 0.36 -0.91
H -0.08 1.39 0.27
H -0.89 -0.20 0.25
H -0.09 1.34 2.63
H 0.79 0.26 4.69
H 2.11 0.50 3.53
H 1.80 -1.70 2.95
H -0.92 -1.43 3.17

Rotational constants (GHz): 0.518, 0.234, 0.189